**Reaction enthalpies from bond strengths (calculated, isolated molecules, 298.15 K, bond dissociation enthalpies in kcal/mol, machine-learned potential, ±0.5 kcal/mol)**

CC(C=O)Cc1ccccc1 + Br → BrCc1ccccc1 + CCC=O
Broken: C-C in CC(C=O)Cc1ccccc1 66.9, Br-H in Br 87.2
Formed: C-Br in BrCc1ccccc1 58.5, C-H in CCC=O 90.2
ΔH = 154.1 - 148.7 = 5.4 kcal/mol